## Conformers (computed, isolated molecules, atoms numbered as in the SMILES, hydrogens last, from a machine-learned potential, ±0.4 kJ/mol)

### Cc1ccc(CSCc2cccs2)cc1

conformer: shape | energy above the lowest (kJ/mol)
- 1: C4-C5-C6-S7 -123°; C5-C6-S7-C8 58°; C6-S7-C8-C9 58°; S7-C8-C9-C10 -130° | 0.00
- 2: C4-C5-C6-S7 -122°; C5-C6-S7-C8 57°; C6-S7-C8-C9 59°; S7-C8-C9-C10 -130° | 0.00
- 3: C4-C5-C6-S7 -65°; C5-C6-S7-C8 -55°; C6-S7-C8-C9 -63°; S7-C8-C9-C10 -32° | 2.49
- 4: C4-C5-C6-S7 109°; C5-C6-S7-C8 -56°; C6-S7-C8-C9 -63°; S7-C8-C9-C10 -29° | 2.51
- 5: C4-C5-C6-S7 -57°; C5-C6-S7-C8 -53°; C6-S7-C8-C9 83°; S7-C8-C9-C10 -129° | 6.23

### ClCCSCC1CC1

- 1: Cl1-C2-C3-S4 -179°; C2-C3-S4-C5 92°; C3-S4-C5-C6 -66°; S4-C5-C6-C7 164° | 0.00
- 2: Cl1-C2-C3-S4 -180°; C2-C3-S4-C5 79°; C3-S4-C5-C6 174°; S4-C5-C6-C7 152° | 2.33
- 3: Cl1-C2-C3-S4 -179°; C2-C3-S4-C5 80°; C3-S4-C5-C6 -179°; S4-C5-C6-C7 -149° | 2.70
- 4: Cl1-C2-C3-S4 179°; C2-C3-S4-C5 -95°; C3-S4-C5-C6 60°; S4-C5-C6-C7 76° | 2.80
- 5: Cl1-C2-C3-S4 178°; C2-C3-S4-C5 -80°; C3-S4-C5-C6 -74°; S4-C5-C6-C7 -80° | 2.89

### ClCCSCOc1ccccc1

- 1: Cl1-C2-C3-S4 -180°; C2-C3-S4-C5 -82°; C3-S4-C5-O6 -63°; S4-C5-O6-C7 -74°; C5-O6-C7-C8 178° | 0.00
- 2: Cl1-C2-C3-S4 67°; C2-C3-S4-C5 90°; C3-S4-C5-O6 -58°; S4-C5-O6-C7 -72°; C5-O6-C7-C8 -4° | 2.99
- 3: Cl1-C2-C3-S4 68°; C2-C3-S4-C5 -98°; C3-S4-C5-O6 -63°; S4-C5-O6-C7 -75°; C5-O6-C7-C8 180° | 3.21
- 4: Cl1-C2-C3-S4 179°; C2-C3-S4-C5 171°; C3-S4-C5-O6 -66°; S4-C5-O6-C7 -76°; C5-O6-C7-C8 1° | 4.16
- 5: Cl1-C2-C3-S4 57°; C2-C3-S4-C5 49°; C3-S4-C5-O6 52°; S4-C5-O6-C7 74°; C5-O6-C7-C8 -179° | 4.63

### ClCCSCc1ccco1

- 1: Cl1-C2-C3-S4 179°; C2-C3-S4-C5 -92°; C3-S4-C5-C6 55°; S4-C5-C6-C7 -107° | 0.00
- 2: Cl1-C2-C3-S4 -179°; C2-C3-S4-C5 72°; C3-S4-C5-C6 54°; S4-C5-C6-C7 -106° | 2.27
- 3: Cl1-C2-C3-S4 -72°; C2-C3-S4-C5 88°; C3-S4-C5-C6 55°; S4-C5-C6-C7 -105° | 4.67
- 4: Cl1-C2-C3-S4 -69°; C2-C3-S4-C5 -91°; C3-S4-C5-C6 54°; S4-C5-C6-C7 -109° | 7.46
- 5: Cl1-C2-C3-S4 179°; C2-C3-S4-C5 -178°; C3-S4-C5-C6 64°; S4-C5-C6-C7 -103° | 7.90

### ClCCSCc1cccs1

- 1: Cl1-C2-C3-S4 180°; C2-C3-S4-C5 -93°; C3-S4-C5-C6 57°; S4-C5-C6-C7 -105° | 0.00
- 2: Cl1-C2-C3-S4 178°; C2-C3-S4-C5 91°; C3-S4-C5-C6 -58°; S4-C5-C6-C7 -70° | 2.57
- 3: Cl1-C2-C3-S4 -179°; C2-C3-S4-C5 -71°; C3-S4-C5-C6 -52°; S4-C5-C6-C7 -63° | 3.41
- 4: Cl1-C2-C3-S4 -70°; C2-C3-S4-C5 91°; C3-S4-C5-C6 53°; S4-C5-C6-C7 -113° | 3.79
- 5: Cl1-C2-C3-S4 65°; C2-C3-S4-C5 64°; C3-S4-C5-C6 51°; S4-C5-C6-C7 -122° | 6.20

### ClCSCCc1ccccc1

- 1: Cl1-C2-S3-C4 64°; C2-S3-C4-C5 88°; S3-C4-C5-C6 -62°; C4-C5-C6-C7 -73° | 0.00
- 2: Cl1-C2-S3-C4 -63°; C2-S3-C4-C5 -64°; S3-C4-C5-C6 -177°; C4-C5-C6-C7 93° | 3.41
- 3: Cl1-C2-S3-C4 -70°; C2-S3-C4-C5 -178°; S3-C4-C5-C6 179°; C4-C5-C6-C7 -91° | 5.81
- 4: Cl1-C2-S3-C4 61°; C2-S3-C4-C5 55°; S3-C4-C5-C6 54°; C4-C5-C6-C7 -121° | 6.28
- 5: Cl1-C2-S3-C4 -70°; C2-S3-C4-C5 96°; S3-C4-C5-C6 -178°; C4-C5-C6-C7 -85° | 6.78